Bond strengths of CCC(O)CC=O, calculated (isolated molecules, 298.15 K, ±0.019 eV):

{"bond": "C-C", "radicals_formed": "CC[CH]O + [CH2]C=O", "bond_dissociation_enthalpy_ev": 3.564}
{"bond": "C-C", "radicals_formed": "[CH2]C(O)CC + [CH]=O (formyl radical)", "bond_dissociation_enthalpy_ev": 3.737}
{"bond": "C-C", "radicals_formed": "[CH2]C (ethyl radical) + O=CC[CH]O", "bond_dissociation_enthalpy_ev": 3.745}
{"bond": "C-H", "radicals_formed": "CCC(O)C[C]=O + [H] (hydrogen atom)", "bond_dissociation_enthalpy_ev": 3.899}
{"bond": "C-C", "radicals_formed": "[CH3] (methyl radical) + [CH2]C(O)CC=O", "bond_dissociation_enthalpy_ev": 3.941}
{"bond": "C-H", "radicals_formed": "CCC(O)[CH]C=O + [H] (hydrogen atom)", "bond_dissociation_enthalpy_ev": 4.047}
{"bond": "C-H", "radicals_formed": "CC[C](O)CC=O + [H] (hydrogen atom)", "bond_dissociation_enthalpy_ev": 4.083}
{"bond": "C-O", "radicals_formed": "CC[CH]CC=O + [OH] (hydroxyl radical)", "bond_dissociation_enthalpy_ev": 4.234}
{"bond": "C-H", "radicals_formed": "C[CH]C(O)CC=O + [H] (hydrogen atom)", "bond_dissociation_enthalpy_ev": 4.341}
{"bond": "C-H", "radicals_formed": "[CH2]CC(O)CC=O + [H] (hydrogen atom)", "bond_dissociation_enthalpy_ev": 4.398}
{"bond": "O-H", "radicals_formed": "CCC([O])CC=O + [H] (hydrogen atom)", "bond_dissociation_enthalpy_ev": 4.681}